Conformers of O=C(O)CC=C=Cc1ccc(F)cc1, calculated (gas phase, atoms numbered as in the SMILES, hydrogens last, ±0.004 eV)

conformer	shape	relative energy (eV)
1	O1-C2-O3-H15 1°; O1-C2-C4-C5 7°; C2-C4-C5-C6 -109°; C6-C7-C8-C9 0°	0.000
2	O1-C2-O3-H15 -1°; O1-C2-C4-C5 -6°; C2-C4-C5-C6 113°; C6-C7-C8-C9 178°	0.001
3	O1-C2-O3-H15 0°; O1-C2-C4-C5 0°; C2-C4-C5-C6 121°; C6-C7-C8-C9 0°	0.002
4	O1-C2-O3-H15 0°; O1-C2-C4-C5 1°; C2-C4-C5-C6 119°; C6-C7-C8-C9 -177°	0.002
5	O1-C2-O3-H15 0°; O1-C2-C4-C5 7°; C2-C4-C5-C6 129°; C6-C7-C8-C9 179°	0.016